# Reaction thermochemistry (computed, isolated molecules, 298.15 K, ±2 kJ/mol)

reaction,type,ΔH (kJ/mol),Gibbs energy of reaction (kJ/mol)
N=C(CBr)OCC(N)=O -> N#CCOC(=N)CBr + O,reverse of the addition of water to the C≡N bond,90,41
N#CCOC(=N)CCl + Br -> N#CCOC(=N)CBr + Cl,reverse of the exchange of bromine for chlorine,-8,-8
N#CCOC(=N)CN + Br -> N#CCOC(=N)CBr + N,reverse of the exchange of bromine for amino,-6,-8
C#N + CCOC(=N)CBr -> N#CCOC(=N)CBr + C,reverse of the exchange of groups with methane,-12,-10
N#CC(Cl)OC(=N)CBr + Cl -> N#CCOC(=N)CBr + ClCl,reverse of the chlorination of a saturated carbon,97,95
N#CCOC(N)CBr -> N#CCOC(=N)CBr + [H][H],reverse of the hydrogenation of the C=N bond,70,32
N#CCOC(=N)C(Cl)Br + Cl -> N#CCOC(=N)CBr + ClCl,reverse of the chlorination of a saturated carbon,96,92
CC#N + COC(=N)CBr -> N#CCOC(=N)CBr + C,reverse of the exchange of groups with methane,9,15